Calculated bond lengths and angles of O=C(O)C[C@@H](O)/C=C\C(=O)C1CC1 (gas phase, atoms numbered as in the SMILES, hydrogens last)

| bond | length (Å) |
| --- | --- |
| O1=C2 | 1.210 |
| C2-O3 | 1.342 |
| C2-C4 | 1.500 |
| C4-C5 | 1.527 |
| C5-O6 | 1.415 |
| C5-C7 | 1.506 |
| C7=C8 | 1.341 |
| C8-C9 | 1.478 |
| C9=O10 | 1.223 |
| C9-C11 | 1.483 |
| C11-C12 | 1.516 |
| C12-C13 | 1.484 |
| C13-C11 | 1.514 |

| angle | value (degrees) |
| --- | --- |
| O1-C2-O3 | 122.1 |
| O1-C2-C4 | 125.6 |
| O3-C2-C4 | 112.3 |
| C2-C4-C5 | 112.5 |
| C4-C5-O6 | 111.5 |
| C4-C5-C7 | 112.0 |
| O6-C5-C7 | 110.4 |
| C5-C7-C8 | 127.3 |
| C7-C8-C9 | 124.5 |
| C8-C9-O10 | 122.3 |
| C8-C9-C11 | 116.6 |
| O10-C9-C11 | 121.1 |
| C9-C11-C12 | 116.7 |
| C9-C11-C13 | 116.6 |